## Calculated vibrations (gas phase, harmonic)

### O/C=C\C=N\c1cccs1, C7H7NOS

Harmonic vibrations (cm^-1): 42, 96, 110, 217, 274, 308, 364, 428, 482, 534, 586, 609, 699, 749, 761, 775, 824, 867, 888, 910, 920, 991, 1009, 1022, 1064, 1098, 1115, 1211, 1268, 1284, 1377, 1392, 1451, 1477, 1490, 1559, 1602, 1684, 3083, 3180, 3213, 3226, 3227, 3236, 3258
Zero-point energy: 334.7 kJ/mol
Entropy at 298.15 K (vibrations below 60 cm^-1 counted as 60): 393.1 J/(mol K)
Rotational constants (GHz): 3.172, 0.610, 0.525

### O=C(O)c1ccc(Cl)cc1, C7H5ClO2

Harmonic vibrations (cm^-1): 64, 89, 173, 262, 308, 313, 416, 475, 497, 531, 596, 638, 681, 704, 776, 796, 848, 869, 984, 999, 1036, 1109, 1120, 1125, 1191, 1220, 1314, 1330, 1392, 1433, 1530, 1621, 1646, 1800, 3208, 3211, 3221, 3226, 3780
Zero-point energy: 278.3 kJ/mol
Entropy at 298.15 K (vibrations below 60 cm^-1 counted as 60): 383.7 J/(mol K)
Rotational constants (GHz): 3.893, 0.558, 0.488